# Enthalpies of homolysis of O=CCOCC(=O)O (calculated, gas phase, 298.15 K, ±0.5 kcal/mol)

bond: radicals formed; enthalpy of homolysis (kcal/mol)
O-H: [O]C(=O)COCC=O + [H] (hydrogen atom); 110.8
C-O: O=[C]COCC=O + [OH] (hydroxyl radical); 108.4
C-H: O=[C]COCC(=O)O + [H] (hydrogen atom); 88.5
C-H: O=CCO[CH]C(=O)O + [H] (hydrogen atom); 87.2
C-C: [CH2]OCC=O + O=[C]O; 87.1
C-H: O=C[CH]OCC(=O)O + [H] (hydrogen atom); 84.6
C-C: [CH]=O (formyl radical) + [CH2]OCC(=O)O; 79.3
C-O: [O]CC=O + [CH2]C(=O)O; 79.3
C-O: [CH2]C=O + [O]CC(=O)O; 77.5